# Electron affinities of radicals, calculated (isolated molecules, 298.15 K, ±0.6 kcal/mol)

radical,anion,electron affinity (kcal/mol)
C=C([O])COC,C=C([O-])COC,44.1
[CH2]C(=O)CCC(=N)Oc1ccccc1,[CH2-]C(=O)CCC(=N)Oc1ccccc1,50.8
[CH2]C(=O)OC(C=C)OC(=O)C[SiH3],C=CC(OC([CH2-])=O)OC(=O)C[SiH3],51.4
CC(=O)[CH]CC(=N)Oc1ccccc1,CC(=O)[CH-]CC(=N)Oc1ccccc1,52.8
CC#CCC(=O)[CH]C(O)c1ccccc1,CC#CCC(=O)[CH-]C(O)c1ccccc1,57.7
CC#C[CH]C(=O)CC(O)c1ccccc1,CC#C[CH-]C(=O)CC(O)c1ccccc1,58.2
C=CC(OC(C)=O)OC(=O)[CH][SiH3],C=CC(OC(C)=O)OC(=O)[CH-][SiH3],61.7
CC#CCC(=O)CC([O])c1ccccc1,CC#CCC(=O)CC([O-])c1ccccc1,66.1